**Proton affinities (calculated, isolated molecules, 298.15 K, from a machine-learned potential, ±2 kJ/mol)**

COCC#CCC#N:

ion formed: atom | proton affinity (kJ/mol)
C[OH+]CC#CCC#N: O | 786.5
COCC#CCC#[NH+]: N | 778.8

CSc1cccc(NCC(C)(C)C)c1:

CSc1cccc([NH2+]CC(C)(C)C)c1: N | 942.6
C[SH+]c1cccc(NCC(C)(C)C)c1: S | 870.8